# Isomers of C4H7NO (calculated, isolated molecules, 298.15 K, from a machine-learned potential, ±0.16 kcal/mol)

isomer: enthalpy above the lowest of these (kcal/mol)
C/N=C/CC=O: 0.0
C/N=C\CC=O: 4.0